Enthalpies of isomers, calculated (gas phase, 298.15 K)

C3H6S (±0.2 kcal/mol):

isomer: enthalpy above the lowest of these (kcal/mol)
mercaptocyclopropane (SC1CC1): 13.2
C=CCS: 6.6
C[C@H]1CS1: 3.2
C=C(C)S: 2.9
C/C=C/S: 4.5
CCC=S: 5.7
CC(C)=S: 0.0

C16H29ClOS (±0.3 kcal/mol):

CS[C@H](CC1CCCC1)C[C@H]1[C@@H](O)CCCC[C@H]1Cl: 3.2
CS[C@H](CC1CCCC1)C[C@H]1[C@H](O)CCCC[C@H]1Cl: 0.6
CS[C@H](CC1CCCC1)C[C@H]1[C@@H](O)CCCC[C@@H]1Cl: 2.3
CS[C@H](CC1CCCC1)C[C@@H]1[C@H](O)CCCC[C@H]1Cl: 0.0

C5H9NOS (±0.18 kcal/mol):

COC/N=C/C=C\S: 0.0
COC/N=C/C=C/S: 0.5
COC/N=C\C=C/S: 5.1
COC/N=C\C=C\S: 3.9

C2H3ClN2O2 (±0.17 kcal/mol):

O=[N+]([O-])[C@H]1C[N@]1Cl: 0.0
O=[N+]([O-])[C@H]1C[N@@]1Cl: 3.2

C8H16O2 (±0.2 kcal/mol):

CO/C=C/[C@H](O)C(C)(C)C: 0.0
CO/C=C\[C@H](O)C(C)(C)C: 2.0

C11H16N6O5 (±0.9 kcal/mol):

COC(=O)N(O)c1cnnn1[C@H](OC(C)(C)C)c1cnon1: 50.2
CC(C)[C@](NN)(OC(=O)c1[nH]cnc1/C=C/C(N)=O)[N+](=O)[O-]: 0.0

C6H6O3 (±0.19 kcal/mol):

C#C[C@H](O)/C=C\C(=O)O: 0.8
C#C[C@H](O)/C=C/C(=O)O: 0.0

C8H17N3O3 (±0.6 kcal/mol):

CC(C)([C@H](/C=N/O)NO)[C@@H]1C[C@H]1NO: 142.9
NC[C@H]1N[C@@H](CCO)C[C@@H](C(=O)O)N1: 7.5
CC(C)(CNO)[C@H]1C[C@@H]([N+](=O)[O-])CN1: 111.5
CC(=O)N[C@H](CO)C(=O)NCN(C)C: 0.0
CC(=O)O[C@H](CN)C(=O)NCN(C)C: 9.6
CCO[C@H]1C[C@](C(N)N)([N+](=O)[O-])[C@@H]1C: 93.2
CC(=O)OC[C@H](C(=O)NCN)N(C)C: 9.2